Conformers of C=C[C@H]1CCO[C@H]2NCCC[C@H](NC)[C@@H]2O1 (computed, isolated molecules, atoms numbered as in the SMILES, hydrogens last, ±0.4 kJ/mol)

conformer: shape | energy above the lowest (kJ/mol)
1: C1-C2-C3-C4 10°; C11-C12-N13-C14 67° | 0.00
2: C1-C2-C3-C4 -159°; C11-C12-N13-C14 166° | 2.07
3: C1-C2-C3-C4 119°; C11-C12-N13-C14 64° | 7.67
4: C1-C2-C3-C4 11°; C11-C12-N13-C14 66° | 11.18
5: C1-C2-C3-C4 115°; C11-C12-N13-C14 62° | 14.47